Computed binding of pairs of molecules (gas phase, best geometry found, against the relaxed molecules far apart, ±0.004 eV):

pair: binding energy (eV); closest contact
benzene (c1ccccc1) with butane (CCCC): 0.142; C···H 2.92 Å
CCCCl with chloromethane (CCl): 0.148; H···H 2.74 Å
NCCC1CC1 with fluorobenzene (Fc1ccccc1): 0.157; H···H 2.62 Å
C=C(C)[SiH3] with N-methylacetamide (CNC(C)=O): 0.174; H···O 2.42 Å
C=C(C)[C@@H]1CN1 with acetylene (C#C): 0.182; N···H 2.18 Å
[SiH3][C@@H]1CCO1 with trimethylamine (CN(C)C): 0.242; H···H 2.35 Å
C[C@@H](C#N)C=O with acetamide (CC(N)=O): 0.371; N···H 2.19 Å
bromide ([Br-]) with nitromethane (C[N+](=O)[O-]): 0.621; Br···H 3.04 Å